# Enthalpies of homolysis of CC(=O)OC(N)C(=O)OCCN, calculated (isolated molecules, 298.15 K, machine-learned potential, ±0.5 kcal/mol)

| bond | radicals formed | enthalpy of homolysis (kcal/mol) |
| --- | --- | --- |
| N-H | CC(=O)OC([NH])C(=O)OCCN + [H] (hydrogen atom) | 104.4 |
| C-O | C[C]=O (acetyl radical) + NCCOC(=O)C(N)[O] | 102.7 |
| N-H | CC(=O)OC(N)C(=O)OCC[NH] + [H] (hydrogen atom) | 102.3 |
| C-O | CC(=O)OC(N)[C]=O + NCC[O] | 102.2 |
| C-H | [CH2]C(=O)OC(N)C(=O)OCCN + [H] (hydrogen atom) | 100.2 |
| C-H | CC(=O)OC(N)C(=O)O[CH]CN + [H] (hydrogen atom) | 100.1 |
| C-C | [CH3] (methyl radical) + NCCOC(=O)C(N)O[C]=O | 95.2 |
| C-O | CC(=O)OC(N)C([O])=O + [CH2]CN | 92.9 |
| C-H | CC(=O)OC(N)C(=O)OC[CH]N + [H] (hydrogen atom) | 90.5 |
| C-C | CC(=O)O[CH]N + NCCO[C]=O | 88.8 |
| C-N | [CH2]COC(=O)C(N)OC(C)=O + [NH2] (amino radical) | 87.7 |
| C-H | CC(=O)O[C](N)C(=O)OCCN + [H] (hydrogen atom) | 87.6 |
| C-N | CC(=O)O[CH]C(=O)OCCN + [NH2] (amino radical) | 86.1 |
| C-C | [CH2]OC(=O)C(N)OC(C)=O + [CH2]N | 85.0 |
| C-O | CC([O])=O + N[CH]C(=O)OCCN | 73.6 |